Computed conformers (isolated molecules, atoms numbered as in the SMILES, hydrogens last, ±0.004 eV)

C=C/C=N/SC

| conformer | shape | ΔE (eV) |
| --- | --- | --- |
| 1 | C1-C2-C3-N4 -180°; C3-N4-S5-C6 180° | 0.000 |
| 2 | C1-C2-C3-N4 0°; C3-N4-S5-C6 180° | 0.126 |

C=C(C)[C@@H]1C(=O)N[C@@H]1OC(F)(F)F

| conformer | shape | ΔE (eV) |
| --- | --- | --- |
| 1 | C1-C2-C4-C5 -8°; N7-C8-O9-C10 89°; C8-O9-C10-F11 -174° | 0.000 |
| 2 | C1-C2-C4-C5 -151°; N7-C8-O9-C10 151°; C8-O9-C10-F11 -67° | 0.035 |

COC/C=C/C=C/C=C/SC

| conformer | shape | ΔE (eV) |
| --- | --- | --- |
| 1 | C1-O2-C3-C4 70°; O2-C3-C4-C5 -120°; C4-C5-C6-C7 -178°; C6-C7-C8-C9 -178°; C8-C9-S10-C11 157° | 0.000 |
| 2 | C1-O2-C3-C4 180°; O2-C3-C4-C5 0°; C4-C5-C6-C7 -180°; C6-C7-C8-C9 180°; C8-C9-S10-C11 180° | 0.016 |
| 3 | C1-O2-C3-C4 73°; O2-C3-C4-C5 113°; C4-C5-C6-C7 -179°; C6-C7-C8-C9 -180°; C8-C9-S10-C11 -152° | 0.064 |
| 4 | C1-O2-C3-C4 -72°; O2-C3-C4-C5 -115°; C4-C5-C6-C7 180°; C6-C7-C8-C9 180°; C8-C9-S10-C11 177° | 0.070 |
| 5 | C1-O2-C3-C4 -179°; O2-C3-C4-C5 0°; C4-C5-C6-C7 -179°; C6-C7-C8-C9 29°; C8-C9-S10-C11 -147° | 0.126 |